Conformers (calculated, isolated molecules, atoms numbered as in the SMILES, hydrogens last, ±0.1 kcal/mol)

NN[C@@H]1CCC[C@H]1OC(=O)c1nnsn1

conformer: shape, relative energy (kcal/mol)
- 1: H16-N1-N2-C3 -150°; N1-N2-C3-C4 68°; C6-C7-O8-C9 -155°; C7-O8-C9-O10 -2°; O8-C9-C11-N12 -1°; hydrogen bond N1-H···O10 2.24 Å, 0.00
- 2: H16-N1-N2-C3 -85°; N1-N2-C3-C4 -64°; C6-C7-O8-C9 -174°; C7-O8-C9-O10 -1°; O8-C9-C11-N12 3°, 0.22
- 3: H16-N1-N2-C3 22°; N1-N2-C3-C4 -171°; C6-C7-O8-C9 -165°; C7-O8-C9-O10 0°; O8-C9-C11-N12 -176°, 0.30
- 4: H16-N1-N2-C3 84°; N1-N2-C3-C4 54°; C6-C7-O8-C9 -150°; C7-O8-C9-O10 7°; O8-C9-C11-N12 1°; hydrogen bond N1-H···O10 2.23 Å, 1.99
- 5: H16-N1-N2-C3 154°; N1-N2-C3-C4 -71°; C6-C7-O8-C9 -75°; C7-O8-C9-O10 2°; O8-C9-C11-N12 10°, 2.01

CN(c1nccc(C(=O)B(O)O)n1)c1nccc(CCO)c1Cl

- 1: C1-N2-C3-N4 15°; C6-C7-C8-O9 -1°; C7-C8-B10-O11 2°; C8-B10-O11-H29 0°; C8-B10-O12-H30 -1°; hydrogen bond O11-H···N13 1.93 Å; hydrogen bond O12-H···O9 2.28 Å, 0.00
- 2: C1-N2-C3-N4 24°; C6-C7-C8-O9 14°; C7-C8-B10-O11 176°; C8-B10-O11-H29 -178°; C8-B10-O12-H30 -10°; hydrogen bond O12-H···N13 1.91 Å, 3.21
- 3: C1-N2-C3-N4 -178°; C6-C7-C8-O9 0°; C7-C8-B10-O11 0°; C8-B10-O11-H29 0°; C8-B10-O12-H30 0°; hydrogen bond O11-H···N13 1.90 Å; hydrogen bond O12-H···O9 2.28 Å, 3.80
- 4: C1-N2-C3-N4 178°; C6-C7-C8-O9 -2°; C7-C8-B10-O11 -180°; C8-B10-O11-H29 0°; C8-B10-O12-H30 0°; hydrogen bond O11-H···O9 2.28 Å; hydrogen bond O12-H···N13 1.91 Å, 4.19
- 5: C1-N2-C3-N4 -164°; C6-C7-C8-O9 15°; C7-C8-B10-O11 -172°; C8-B10-O11-H29 -1°; C8-B10-O12-H30 176°; hydrogen bond O11-H···O9 2.19 Å, 6.91

OB(O)[C@H]1C=C[C@@H](C2CCC2)C=C1

- 1: H14-O1-B2-O3 -179°; O1-B2-O3-H15 1°; O1-B2-C4-C5 -95°; C6-C7-C8-C9 -53°, 0.00
- 2: H14-O1-B2-O3 -179°; O1-B2-O3-H15 1°; O1-B2-C4-C5 -108°; C6-C7-C8-C9 69°, 0.81
- 3: H14-O1-B2-O3 1°; O1-B2-O3-H15 -179°; O1-B2-C4-C5 73°; C6-C7-C8-C9 -52°, 1.02

C#C/C(=C/c1ccccc1S(C)(=O)=O)[C@@]1(S(C)(=O)=O)CC[C@@H](C)S1

- 1: C3-C4-C5-C6 72°; C9-C10-S11-C12 110°; C2-C3-C15-S16 82°; C3-C15-S16-C17 -70°, 0.00
- 2: C3-C4-C5-C6 77°; C9-C10-S11-C12 115°; C2-C3-C15-S16 85°; C3-C15-S16-C17 -62°, 1.46
- 3: C3-C4-C5-C6 -68°; C9-C10-S11-C12 -100°; C2-C3-C15-S16 -84°; C3-C15-S16-C17 51°, 1.78
- 4: C3-C4-C5-C6 69°; C9-C10-S11-C12 11°; C2-C3-C15-S16 82°; C3-C15-S16-C17 -69°, 1.86
- 5: C3-C4-C5-C6 73°; C9-C10-S11-C12 110°; C2-C3-C15-S16 81°; C3-C15-S16-C17 -176°, 3.59

C#Cc1nc(F)c(C=O)c(/N=C(/NC)n2nnnc2F)n1

- 1: C5-C7-C8-O9 166°; C7-C10-N11-C12 145°; N11-C12-N13-C14 -8°; N11-C12-N15-N16 154°, 0.00
- 2: C5-C7-C8-O9 -171°; C7-C10-N11-C12 -61°; N11-C12-N13-C14 -8°; N11-C12-N15-N16 -28°, 1.07

Brc1cc(C2CC2)n[nH]1

- 1: C3-C4-C5-C6 146°, 0.00
- 2: C3-C4-C5-C6 -35°, 0.23